Electron affinities of radicals (calculated, isolated molecules, 298.15 K, machine-learned potential, ±1.9 kJ/mol)

radical,anion,electron affinity (kJ/mol)
[O]c1ccc(CO)o1,[O-]c1ccc(CO)o1,190.3
[O]Cc1ccc(O)o1,[O-]Cc1ccc(O)o1,209.1